## Calculated geometry (isolated molecules, Å, at the energy minimum)

19
C7H11F
H 1.11 -0.54 1.25
C -1.33 2.64 2.21
F -0.32 2.55 3.16
H 0.68 -2.14 0.64
H 2.28 -1.46 0.31
C -1.01 0.80 0.31
C -1.14 1.63 1.17
H -1.17 0.18 -1.68
H 0.49 -1.11 -2.98
C 0.68 -0.60 -0.88
H 0.27 -2.47 -1.87
C 1.22 -1.22 0.41
C 0.84 -1.56 -2.05
H -1.30 3.64 1.79
H 1.25 0.31 -1.09
H -2.28 2.49 2.72
C -0.79 -0.21 -0.73
H -1.38 -1.10 -0.49
H 1.89 -1.84 -2.18
SMILES: CC(C)CC#CCF

22
C9H8BNO3
H 0.50 -3.26 -0.36
C 0.46 -2.30 0.13
C 0.40 0.18 1.40
H 0.56 2.53 -0.28
C -1.78 0.72 0.29
H 0.19 1.73 -3.52
C -1.78 1.71 -0.81
B -0.52 1.89 -1.73
C -0.63 -0.19 0.54
H -2.75 0.34 0.60
C 2.60 -2.81 1.22
O 0.65 2.35 -1.21
O -1.59 2.10 0.58
H 2.26 -0.40 2.29
C -0.60 -1.44 -0.09
C 1.46 -0.68 1.63
C 1.50 -1.92 0.99
N 3.49 -3.53 1.40
H 0.35 1.14 1.90
O -0.63 1.59 -3.04
H -1.40 -1.72 -0.76
H -2.76 1.98 -1.19
SMILES: N#Cc1ccc([C@H]2O[C@H]2B(O)O)cc1

24
C10H11NO2
H -1.51 -1.46 1.40
C 1.51 0.05 3.12
C -0.47 -1.05 3.24
H 0.82 1.32 -2.64
C 1.43 0.14 1.74
H 2.36 0.47 3.65
C -0.64 -1.02 1.86
H 0.36 1.84 -0.27
N 0.58 -0.54 3.88
C -0.21 1.44 -2.29
C -0.27 1.12 -0.79
H -1.29 1.24 -0.42
C 0.20 -0.29 -0.42
H -0.93 -1.11 -1.75
H 1.75 -1.34 -0.86
C 0.33 -0.41 1.09
C -1.08 0.60 -3.11
H -2.43 -0.72 -4.37
C -1.80 -0.11 -3.78
O -0.69 -1.28 -0.83
H 2.23 0.62 1.17
O 1.46 -0.45 -1.05
H -0.49 2.48 -2.44
H -1.22 -1.53 3.87
SMILES: C#CCCC(O)(O)c1ccncc1

24
C9H12O2S
S 4.91 -0.86 -1.14
H 3.70 -2.49 0.16
C 2.32 -0.00 -0.60
C 3.61 0.26 -0.92
C -0.61 -0.34 0.17
C -4.70 1.79 1.05
H -4.77 2.18 0.04
H 3.93 1.28 -1.07
C 0.05 0.92 -0.11
H -4.13 2.51 1.64
C -3.97 0.48 1.02
O -4.44 -0.59 1.30
C 1.35 1.06 -0.45
H 4.87 -3.20 -0.97
C 4.10 -2.44 -0.85
O -2.69 0.66 0.62
H 3.31 -2.60 -1.58
H -0.05 -1.26 0.10
H 2.00 -1.02 -0.45
H -5.69 1.65 1.47
C -1.89 -0.46 0.51
H 1.72 2.07 -0.63
H -2.39 -1.39 0.73
H -0.55 1.81 -0.03
SMILES: CS/C=C/C=C\C=C/OC(C)=O

24
C9H12O2S
C 2.22 4.68 -1.95
C -3.21 -3.37 3.56
H 2.27 0.74 -2.20
H -0.00 -2.94 -0.35
H 2.32 4.91 -0.89
C 0.68 -1.04 -0.88
H 1.22 4.97 -2.26
C 0.68 0.40 -0.80
O 1.49 2.51 -1.42
H -1.76 -3.46 1.23
S -3.23 -1.96 2.44
H -3.30 -4.30 3.01
H -0.02 0.91 -0.15
H -4.08 -3.27 4.22
H 2.96 5.22 -2.53
C 1.53 1.14 -1.52
H -1.30 -0.44 0.96
O 3.21 2.69 -2.88
H -2.31 -3.38 4.17
H 1.41 -1.48 -1.55
C 2.40 3.21 -2.17
C -0.12 -1.88 -0.19
C -1.90 -2.39 1.40
C -1.14 -1.49 0.76
SMILES: CS/C=C/C=C\C=C\OC(C)=O

20
C6H8N2O4
H -0.51 -0.84 1.07
H 1.80 2.68 -0.50
C 0.93 1.19 0.71
C 3.11 2.55 1.17
H -3.70 -1.95 -1.85
H 2.72 1.21 -0.44
H 1.91 2.10 2.55
H -1.38 -0.68 -1.75
N 0.19 0.58 -0.31
H -2.35 -2.89 -2.48
O 0.60 1.18 1.88
C -0.52 -0.43 0.07
O 4.14 3.03 0.77
C 2.15 1.90 0.18
C -2.09 -2.18 -0.47
N -1.34 -1.05 -0.81
O 2.76 2.57 2.45
C -2.95 -2.70 -1.59
O -2.04 -2.66 0.63
H -3.44 -3.61 -1.27
SMILES: CC(=O)N/C=N/C(=O)CC(=O)O